Computed conformers (isolated molecules, atoms numbered as in the SMILES, hydrogens last, ±0.4 kJ/mol)

O=C/C=C/C=C\CCO

| conformer | shape | relative energy (kJ/mol) |
| --- | --- | --- |
| 1 | O1-C2-C3-C4 -180°; C3-C4-C5-C6 -179°; C5-C6-C7-C8 -97°; C6-C7-C8-O9 65°; C7-C8-O9-H19 -60° | 0.00 |
| 2 | O1-C2-C3-C4 -179°; C3-C4-C5-C6 -178°; C5-C6-C7-C8 -94°; C6-C7-C8-O9 70°; C7-C8-O9-H19 -173° | 4.63 |
| 3 | O1-C2-C3-C4 -180°; C3-C4-C5-C6 -179°; C5-C6-C7-C8 120°; C6-C7-C8-O9 63°; C7-C8-O9-H19 -175° | 4.90 |
| 4 | O1-C2-C3-C4 -180°; C3-C4-C5-C6 -180°; C5-C6-C7-C8 -109°; C6-C7-C8-O9 -176°; C7-C8-O9-H19 180° | 5.59 |
| 5 | O1-C2-C3-C4 180°; C3-C4-C5-C6 180°; C5-C6-C7-C8 103°; C6-C7-C8-O9 61°; C7-C8-O9-H19 -74° | 6.75 |

O=C/C=C\C=C/CCO

| conformer | shape | relative energy (kJ/mol) |
| --- | --- | --- |
| 1 | O1-C2-C3-C4 2°; C3-C4-C5-C6 -179°; C5-C6-C7-C8 96°; C6-C7-C8-O9 -65°; C7-C8-O9-H19 59° | 0.00 |
| 2 | O1-C2-C3-C4 179°; C3-C4-C5-C6 -179°; C5-C6-C7-C8 120°; C6-C7-C8-O9 62°; C7-C8-O9-H19 -177° | 3.09 |
| 3 | O1-C2-C3-C4 -180°; C3-C4-C5-C6 177°; C5-C6-C7-C8 95°; C6-C7-C8-O9 -69°; C7-C8-O9-H19 175° | 3.15 |
| 4 | O1-C2-C3-C4 -180°; C3-C4-C5-C6 180°; C5-C6-C7-C8 106°; C6-C7-C8-O9 176°; C7-C8-O9-H19 179° | 3.74 |
| 5 | O1-C2-C3-C4 -179°; C3-C4-C5-C6 179°; C5-C6-C7-C8 100°; C6-C7-C8-O9 60°; C7-C8-O9-H19 -74° | 4.87 |